Bond dissociation enthalpies (computed, gas phase, 298.15 K, machine-learned potential, ±0.02 eV)

Cc1ccc(C(O)(C#N)C[N+](=O)[O-])cc1:

| bond | radicals formed | bond dissociation enthalpy (eV) |
| --- | --- | --- |
| C-C | [CH3] (methyl radical) + N#CC(O)(C[N+](=O)[O-])c1cc[c]cc1 | 4.516 |
| C-C | Cc1cc[c]cc1 + N#C[C](O)C[N+](=O)[O-] | 3.929 |
| C-O | Cc1ccc([C](C#N)C[N+](=O)[O-])cc1 + [OH] (hydroxyl radical) | 3.303 |
| C-C | Cc1ccc([C](O)C[N+](=O)[O-])cc1 + [C]#N | 4.264 |
| C-C | Cc1ccc([C](O)C#N)cc1 + [CH2][N+](=O)[O-] | 2.890 |
| C-H | [CH2]c1ccc(C(O)(C#N)C[N+](=O)[O-])cc1 + [H] (hydrogen atom) | 3.899 |
| C-H | Cc1[c]cc(C(O)(C#N)C[N+](=O)[O-])cc1 + [H] (hydrogen atom) | 4.901 |
| C-H | Cc1c[c]c(C(O)(C#N)C[N+](=O)[O-])cc1 + [H] (hydrogen atom) | 4.901 |
| O-H | Cc1ccc(C([O])(C#N)C[N+](=O)[O-])cc1 + [H] (hydrogen atom) | 4.838 |
| C-H | Cc1ccc(C(O)(C#N)[CH][N+](=O)[O-])cc1 + [H] (hydrogen atom) | 4.375 |
| C-N | [CH2]C(O)(C#N)c1ccc(C)cc1 + O=[N+][O-] | 2.658 |

COC=CCC(C)(C)C:

| bond | radicals formed | bond dissociation enthalpy (eV) |
| --- | --- | --- |
| C-O | [CH3] (methyl radical) + CC(C)(C)CC=C[O] | 2.604 |
| C-O | C[O] (methoxy radical) + [CH]=CCC(C)(C)C | 4.357 |
| C-C | [CH]=COC + [CH2]C(C)(C)C | 4.420 |
| C-C | [CH2]C=COC + C[C](C)C (tert-butyl radical) | 3.110 |
| C-C | COC=CC[C](C)C + [CH3] (methyl radical) | 3.805 |
| C-H | [CH2]OC=CCC(C)(C)C + [H] (hydrogen atom) | 4.235 |
| C-H | CO[C]=CCC(C)(C)C + [H] (hydrogen atom) | 4.737 |
| C-H | COC=[C]CC(C)(C)C + [H] (hydrogen atom) | 4.726 |
| C-H | COC=C[CH]C(C)(C)C + [H] (hydrogen atom) | 3.851 |
| C-H | [CH2]C(C)(C)CC=COC + [H] (hydrogen atom) | 4.429 |